**Conformers (computed, isolated molecules, atoms numbered as in the SMILES, hydrogens last, from a machine-learned potential, ±0.4 kJ/mol)**

CC(=O)N[C@]1(CCO)CNC[C@H]2SC[C@@H](C(C)C)[C@@H]21:

conformer	shape	relative energy (kJ/mol)
1	C1-C2-N4-C5 -175°; C2-N4-C5-C6 -49°; N4-C5-C6-C7 -45°; C5-C6-C7-O8 -176°; C6-C7-O8-H28 61°; N4 on C5 axial; C6 on C5 equatorial; S13 on C12 equatorial; C15 on C19 equatorial	0.0
2	C1-C2-N4-C5 179°; C2-N4-C5-C6 -45°; N4-C5-C6-C7 -172°; C5-C6-C7-O8 78°; C6-C7-O8-H28 67°; N4 on C5 axial; C6 on C5 equatorial; S13 on C12 equatorial; C15 on C19 equatorial	2.4
3	C1-C2-N4-C5 180°; C2-N4-C5-C6 -45°; N4-C5-C6-C7 -48°; C5-C6-C7-O8 -74°; C6-C7-O8-H28 -175°; N4 on C5 axial; C6 on C5 equatorial; S13 on C12 equatorial; C15 on C19 equatorial	11.1
4	C1-C2-N4-C5 -176°; C2-N4-C5-C6 118°; N4-C5-C6-C7 -68°; C5-C6-C7-O8 164°; C6-C7-O8-H28 174°; N4 on C5 axial; C6 on C5 equatorial; S13 on C12 equatorial; C15 on C19 equatorial; hydrogen bond N10-H···O3 2.14 Å	12.8
5	C1-C2-N4-C5 -175°; C2-N4-C5-C6 176°; N4-C5-C6-C7 -180°; C5-C6-C7-O8 70°; C6-C7-O8-H28 -66°; hydrogen bond O8-H···N10 1.83 Å	21.0

CC(=O)N[C@]1(CCO)c2nc[nH]c2CC[C@@H]1CN:

conformer	shape	relative energy (kJ/mol)
1	C1-C2-N4-C5 170°; C2-N4-C5-C6 -61°; N4-C5-C6-C7 -50°; C5-C6-C7-O8 -73°; C6-C7-O8-H27 67°; hydrogen bond O8-H···N10 2.00 Å	0.0
2	C1-C2-N4-C5 174°; C2-N4-C5-C6 -61°; N4-C5-C6-C7 -51°; C5-C6-C7-O8 -74°; C6-C7-O8-H27 69°; hydrogen bond O8-H···N10 2.00 Å	6.4
3	C1-C2-N4-C5 171°; C2-N4-C5-C6 -62°; N4-C5-C6-C7 -80°; C5-C6-C7-O8 56°; C6-C7-O8-H27 -81°; hydrogen bond O8-H···N10 2.02 Å	6.5
4	C1-C2-N4-C5 171°; C2-N4-C5-C6 -63°; N4-C5-C6-C7 -56°; C5-C6-C7-O8 -177°; C6-C7-O8-H27 -178°; hydrogen bond N4-H···N10 2.30 Å	13.9

CC(=O)NC1(CCc2ccccc2)CCCCC1:

conformer	shape	relative energy (kJ/mol)
1	C1-C2-N4-C5 176°; C2-N4-C5-C6 -61°; N4-C5-C6-C7 -67°; C5-C6-C7-C8 65°; C6-C7-C8-C9 -118°; N4 on C5 axial; C6 on C5 equatorial	0.0
2	C1-C2-N4-C5 178°; C2-N4-C5-C6 -55°; N4-C5-C6-C7 -54°; C5-C6-C7-C8 172°; C6-C7-C8-C9 -71°; N4 on C5 axial; C6 on C5 equatorial	3.5
3	C1-C2-N4-C5 179°; C2-N4-C5-C6 -57°; N4-C5-C6-C7 -38°; C5-C6-C7-C8 -61°; C6-C7-C8-C9 112°; N4 on C5 axial; C6 on C5 equatorial	5.2

CC(=O)N[C@]1(CF)[C@H](C(=O)O)[C@@H](C(N)=O)CC[C@@]1(N)B(O)O:

conformer	shape	relative energy (kJ/mol)
1	C1-C2-N4-C5 -172°; C2-N4-C5-C6 51°; N4-C5-C6-F7 176°; C5-C8-C9-O10 -112°; C8-C9-O11-H30 -177°; N4 on C5 axial; C6 on C5 equatorial; C9 on C8 equatorial; C13 on C12 equatorial; N19 on C18 equatorial; B20 on C18 axial; hydrogen bond N4-H···N19 2.07 Å	0.0
2	C1-C2-N4-C5 -178°; C2-N4-C5-C6 65°; N4-C5-C6-F7 61°; C5-C8-C9-O10 -135°; C8-C9-O11-H30 175°; N4 on C5 equatorial; C6 on C5 axial; C9 on C8 axial; C13 on C12 axial; N19 on C18 axial; B20 on C18 equatorial; hydrogen bond N4-H···O21 2.03 Å	4.9
3	C1-C2-N4-C5 175°; C2-N4-C5-C6 -70°; N4-C5-C6-F7 -62°; C5-C8-C9-O10 -115°; C8-C9-O11-H30 -179°	20.3
4	C1-C2-N4-C5 -177°; C2-N4-C5-C6 62°; N4-C5-C6-F7 74°; C5-C8-C9-O10 61°; C8-C9-O11-H30 178°; hydrogen bond N4-H···N19 1.97 Å	27.8
5	C1-C2-N4-C5 175°; C2-N4-C5-C6 -78°; N4-C5-C6-F7 38°; C5-C8-C9-O10 87°; C8-C9-O11-H30 -178°	43.1

CC(=O)NC1(CNC(=O)c2cnc(O[C@H](C)CN)s2)CCC1:

conformer	shape	relative energy (kJ/mol)
1	C1-C2-N4-C5 180°; C2-N4-C5-C6 -180°; N4-C5-C6-N7 -65°; C5-C6-N7-C8 88°; C6-N7-C8-O9 -4°; hydrogen bond N4-H···O9 1.99 Å	0.0
2	C1-C2-N4-C5 -173°; C2-N4-C5-C6 -83°; N4-C5-C6-N7 67°; C5-C6-N7-C8 168°; C6-N7-C8-O9 0°; hydrogen bond N7-H···O3 1.90 Å	5.5
3	C1-C2-N4-C5 -173°; C2-N4-C5-C6 -71°; N4-C5-C6-N7 -60°; C5-C6-N7-C8 -103°; C6-N7-C8-O9 1°	5.7
4	C1-C2-N4-C5 -180°; C2-N4-C5-C6 73°; N4-C5-C6-N7 -176°; C5-C6-N7-C8 -96°; C6-N7-C8-O9 -1°	14.2
5	C1-C2-N4-C5 180°; C2-N4-C5-C6 69°; N4-C5-C6-N7 -179°; C5-C6-N7-C8 -97°; C6-N7-C8-O9 5°	18.5

CC(=O)N[C@]1(Cc2ccc3ccncc3c2)CCCC[C@H](Br)S1:

conformer	shape	relative energy (kJ/mol)
1	C1-C2-N4-C5 -175°; C2-N4-C5-C6 61°; N4-C5-C6-C7 52°; C5-C6-C7-C8 -90°	0.0
2	C1-C2-N4-C5 -177°; C2-N4-C5-C6 61°; N4-C5-C6-C7 52°; C5-C6-C7-C8 89°	0.2
3	C1-C2-N4-C5 -179°; C2-N4-C5-C6 67°; N4-C5-C6-C7 -174°; C5-C6-C7-C8 93°	0.7
4	C1-C2-N4-C5 -170°; C2-N4-C5-C6 59°; N4-C5-C6-C7 50°; C5-C6-C7-C8 -92°	3.2
5	C1-C2-N4-C5 -171°; C2-N4-C5-C6 -52°; N4-C5-C6-C7 -57°; C5-C6-C7-C8 -88°	8.8